# Enthalpies of homolysis of CCOC(=O)OCB(O)O, computed (gas phase, 298.15 K, from a machine-learned potential, ±0.02 eV)

| bond | radicals formed | enthalpy of homolysis (eV) |
| --- | --- | --- |
| C-C | methyl radical, [CH3] + [CH2]OC(=O)OCB(O)O | 3.935 |
| C-O | ethyl radical, [CH2]C + [O]C(=O)OCB(O)O | 3.899 |
| C-O | CC[O] + O=[C]OCB(O)O | 4.496 |
| C-O | CCO[C]=O + [O]CB(O)O | 4.313 |
| C-O | CCOC([O])=O + [CH2]B(O)O | 3.658 |
| C-B | [CH2]OC(=O)OCC + O[B]O | 4.463 |
| B-O | CCOC(=O)OC[B]O + hydroxyl radical, [OH] | 6.541 |
| C-H | [CH2]COC(=O)OCB(O)O + hydrogen atom, [H] | 4.458 |
| C-H | C[CH]OC(=O)OCB(O)O + hydrogen atom, [H] | 4.253 |
| C-H | CCOC(=O)O[CH]B(O)O + hydrogen atom, [H] | 3.976 |
| O-H | CCOC(=O)OCB([O])O + hydrogen atom, [H] | 5.079 |